## Computed vibrations (isolated molecules, harmonic)

### C[C@H]1CCCC[C@H]1S(C)(=O)=O, C8H16O2S

Vibrational wavenumbers, cm⁻¹: 61, 99, 153, 177, 196, 218, 238, 258, 277, 317, 321, 386, 399, 460, 475, 504, 561, 602, 745, 764, 813, 824, 867, 882, 920, 965, 968, 984, 998, 1011, 1052, 1076, 1097, 1109, 1163, 1176, 1190, 1231, 1256, 1278, 1310, 1330, 1342, 1350, 1359, 1369, 1377, 1387, 1394, 1407, 1429, 1462, 1464, 1486, 1492, 1494, 1508, 1512, 1516, 3018, 3019, 3025, 3039, 3047, 3051, 3063, 3067, 3074, 3081, 3087, 3102, 3119, 3139, 3167, 3178
Zero-point energy: 6.468 eV
Entropy at 298.15 K (vibrations below 60 cm^-1 counted as 60): 436.3 J/(mol K)
Rotational constants (GHz): 1.706, 0.724, 0.626

### CC[C@H]1CCCC[C@H]1C, C9H18

Vibrational wavenumbers, cm⁻¹: 102, 129, 171, 204, 233, 246, 302, 318, 375, 390, 449, 470, 529, 597, 730, 799, 825, 850, 871, 911, 922, 976, 988, 999, 1030, 1049, 1071, 1075, 1115, 1124, 1136, 1188, 1198, 1238, 1272, 1286, 1298, 1322, 1342, 1365, 1366, 1379, 1384, 1392, 1398, 1409, 1417, 1420, 1486, 1486, 1492, 1499, 1506, 1510, 1513, 1513, 1520, 2978, 3012, 3014, 3019, 3026, 3029, 3030, 3035, 3039, 3058, 3063, 3065, 3072, 3079, 3106, 3107, 3114, 3117
Zero-point energy: 6.952 eV
Entropy at 298.15 K (vibrations below 60 cm^-1 counted as 60): 393.1 J/(mol K)
Rotational constants (GHz): 2.514, 1.198, 0.983

### CC[C@H]1CCCC[C@H]1C#N, C9H15N

Vibrational wavenumbers, cm⁻¹: 67, 111, 137, 147, 218, 246, 256, 332, 355, 402, 424, 449, 514, 611, 631, 757, 803, 819, 863, 884, 918, 931, 961, 1010, 1043, 1054, 1062, 1109, 1115, 1126, 1160, 1178, 1231, 1265, 1277, 1296, 1317, 1320, 1354, 1365, 1380, 1388, 1394, 1403, 1409, 1420, 1488, 1491, 1496, 1498, 1508, 1509, 1517, 2284, 3002, 3018, 3024, 3031, 3033, 3035, 3037, 3067, 3070, 3076, 3082, 3087, 3093, 3108, 3119
Zero-point energy: 6.149 eV
Entropy at 298.15 K (vibrations below 60 cm^-1 counted as 60): 408.1 J/(mol K)
Rotational constants (GHz): 1.769, 1.118, 0.889

### CC[C@H]1CCCC[C@@H]1C#N, C9H15N

Vibrational wavenumbers, cm⁻¹: 77, 88, 136, 150, 220, 239, 261, 328, 361, 388, 413, 451, 526, 544, 563, 767, 797, 849, 860, 892, 910, 960, 968, 1028, 1046, 1060, 1071, 1094, 1115, 1125, 1179, 1182, 1238, 1264, 1271, 1309, 1318, 1333, 1346, 1363, 1377, 1386, 1393, 1399, 1404, 1421, 1489, 1492, 1496, 1497, 1507, 1510, 1518, 2287, 3000, 3010, 3020, 3022, 3028, 3028, 3040, 3041, 3073, 3082, 3086, 3091, 3095, 3113, 3123
Zero-point energy: 6.145 eV
Entropy at 298.15 K (vibrations below 60 cm^-1 counted as 60): 411.1 J/(mol K)
Rotational constants (GHz): 1.421, 1.276, 0.715

### CC[C@H]1CCCC[C@H]1C(=O)OC, C10H18O2

Vibrational wavenumbers, cm⁻¹: 13, 65, 116, 126, 147, 160, 192, 221, 242, 267, 279, 352, 360, 396, 447, 451, 523, 543, 724, 773, 779, 806, 835, 866, 893, 923, 931, 942, 1002, 1034, 1047, 1062, 1068, 1111, 1117, 1130, 1160, 1175, 1185, 1204, 1227, 1239, 1272, 1285, 1299, 1320, 1326, 1363, 1376, 1385, 1390, 1395, 1405, 1419, 1430, 1478, 1488, 1491, 1496, 1496, 1501, 1508, 1508, 1510, 1517, 1784, 2984, 3012, 3026, 3031, 3032, 3036, 3038, 3063, 3070, 3074, 3075, 3080, 3086, 3094, 3106, 3113, 3144, 3177
Zero-point energy: 7.365 eV
Entropy at 298.15 K (vibrations below 60 cm^-1 counted as 60): 462.1 J/(mol K)
Rotational constants (GHz): 1.117, 0.819, 0.586

### CC[C@H]1CCCC[C@H]1C(F)(F)F, C9H15F3

Vibrational wavenumbers, cm⁻¹: 57, 87, 107, 154, 182, 203, 254, 277, 304, 318, 344, 391, 428, 478, 519, 547, 578, 630, 708, 757, 805, 818, 855, 875, 915, 929, 955, 1008, 1032, 1058, 1066, 1083, 1104, 1113, 1133, 1182, 1188, 1197, 1248, 1273, 1292, 1299, 1316, 1331, 1344, 1367, 1372, 1385, 1391, 1396, 1418, 1419, 1427, 1489, 1492, 1502, 1504, 1510, 1513, 1525, 3021, 3022, 3030, 3033, 3037, 3042, 3050, 3057, 3080, 3084, 3091, 3095, 3102, 3113, 3122
Zero-point energy: 6.350 eV
Entropy at 298.15 K (vibrations below 60 cm^-1 counted as 60): 440.9 J/(mol K)
Rotational constants (GHz): 1.239, 0.751, 0.565